Effects of one substituent, calculated (isolated molecules, 298.15 K, machine-learned potential, ±0.02 eV)

Bond dissociation enthalpy

{"substituent": "dihydroxyboryl", "molecule": "CC(=O)OC(CC1CCC1)B(O)O", "product": "CC(=O)OC([CH]C1CCC1)B(O)O + [H]", "bond_dissociation_enthalpy_ev": 4.270}
{"substituent": "cyclopropyl", "molecule": "CC(=O)OC(CC1CCC1)C1CC1", "product": "CC(=O)OC([CH]C1CCC1)C1CC1 + [H]", "bond_dissociation_enthalpy_ev": 4.311}
{"substituent": "bromo", "molecule": "CC(=O)OC(Br)CC1CCC1", "product": "CC(=O)OC(Br)[CH]C1CCC1 + [H]", "bond_dissociation_enthalpy_ev": 4.175}
{"substituent": "tert-butyl", "molecule": "CC(=O)OC(CC1CCC1)C(C)(C)C", "product": "CC(=O)OC([CH]C1CCC1)C(C)(C)C + [H]", "bond_dissociation_enthalpy_ev": 4.266}
{"substituent": "4-chlorophenyl", "molecule": "CC(=O)OC(CC1CCC1)c1ccc(Cl)cc1", "product": "CC(=O)OC([CH]C1CCC1)c1ccc(Cl)cc1 + [H]", "bond_dissociation_enthalpy_ev": 4.315}
{"substituent": "H", "molecule": "CC(=O)OCCC1CCC1", "product": "CC(=O)OC[CH]C1CCC1 + [H]", "bond_dissociation_enthalpy_ev": 4.286}

{"substituent": "amino", "molecule": "CC(C)CNc1cccc(N)c1", "product": "CC(C)C[NH] + Nc1c[c]ccc1", "bond_dissociation_enthalpy_ev": 4.342}
{"substituent": "methyl", "molecule": "Cc1cccc(NCC(C)C)c1", "product": "Cc1c[c]ccc1 + CC(C)C[NH]", "bond_dissociation_enthalpy_ev": 4.335}
{"substituent": "phenyl", "molecule": "CC(C)CNc1cccc(-c2ccccc2)c1", "product": "CC(C)C[NH] + [c]1cccc(-c2ccccc2)c1", "bond_dissociation_enthalpy_ev": 4.358}
{"substituent": "ethyl", "molecule": "CCc1cccc(NCC(C)C)c1", "product": "CCc1c[c]ccc1 + CC(C)C[NH]", "bond_dissociation_enthalpy_ev": 4.336}
{"substituent": "carboxy", "molecule": "CC(C)CNc1cccc(C(=O)O)c1", "product": "CC(C)C[NH] + O=C(O)c1c[c]ccc1", "bond_dissociation_enthalpy_ev": 4.382}
{"substituent": "methoxycarbonyl", "molecule": "COC(=O)c1cccc(NCC(C)C)c1", "product": "COC(=O)c1c[c]ccc1 + CC(C)C[NH]", "bond_dissociation_enthalpy_ev": 4.383}
{"substituent": "benzyl", "molecule": "CC(C)CNc1cccc(Cc2ccccc2)c1", "product": "CC(C)C[NH] + [c]1cccc(Cc2ccccc2)c1", "bond_dissociation_enthalpy_ev": 4.396}
{"substituent": "mercapto", "molecule": "CC(C)CNc1cccc(S)c1", "product": "CC(C)C[NH] + Sc1c[c]ccc1", "bond_dissociation_enthalpy_ev": 4.365}

Proton affinity

{"substituent": "ethynyl", "molecule": "C#Cc1cccc(C(=O)CBr)c1", "product": "C#Cc1cccc(C(=[OH+])CBr)c1", "proton_affinity_ev": 8.787}
{"substituent": "vinyl", "molecule": "C=Cc1cccc(C(=O)CBr)c1", "product": "C=Cc1cccc(C(=[OH+])CBr)c1", "proton_affinity_ev": 8.889}
{"substituent": "methyl", "molecule": "Cc1cccc(C(=O)CBr)c1", "product": "Cc1cccc(C(=[OH+])CBr)c1", "proton_affinity_ev": 8.935}
{"substituent": "trifluoromethyl", "molecule": "O=C(CBr)c1cccc(C(F)(F)F)c1", "product": "[OH+]=C(CBr)c1cccc(C(F)(F)F)c1", "proton_affinity_ev": 8.583}
{"substituent": "methoxy", "molecule": "COc1cccc(C(=O)CBr)c1", "product": "COc1cccc(C(=[OH+])CBr)c1", "proton_affinity_ev": 8.924}
{"substituent": "acetamido", "molecule": "CC(=O)Nc1cccc(C(=O)CBr)c1", "product": "CC(=O)Nc1cccc(C(=[OH+])CBr)c1", "proton_affinity_ev": 9.040}
{"substituent": "methylsulfonyl", "molecule": "CS(=O)(=O)c1cccc(C(=O)CBr)c1", "product": "CS(=O)(=O)c1cccc(C(=[OH+])CBr)c1", "proton_affinity_ev": 8.585}
{"substituent": "formyl", "molecule": "O=Cc1cccc(C(=O)CBr)c1", "product": "O=Cc1cccc(C(=[OH+])CBr)c1", "proton_affinity_ev": 8.676}